Computed reaction energies (isolated molecules, 298.15 K, ±3 kJ/mol)

reaction,type,reaction enthalpy (kJ/mol)
CCc1ccc(B(O)O)cc1 + O[N+](=O)[O-] → CCc1ccc(B(O)O)c([N+](=O)[O-])c1 + O,nitration of the aromatic ring with nitric acid,-125.1
CCc1ccc(B(O)O)cc1 + ClCl → CCc1ccc(B(O)O)c(Cl)c1 + Cl,chlorination of the aromatic ring,-130.6
CCc1ccc(B(O)O)cc1 + ClCl → CCc1ccc(B(O)O)cc1Cl + Cl,chlorination of the aromatic ring,-125.8
CCc1ccc(B(O)O)cc1 + O[N+](=O)[O-] → CCc1ccc(B(O)O)cc1[N+](=O)[O-] + O,nitration of the aromatic ring with nitric acid,-111.9
CN(C)c1cccnc1Br + Cl → CN(C)c1cccnc1Cl + Br,exchange of bromine for chlorine,2.3
CN(C)c1cccnc1Br + ClCl → CN(C)c1cc(Cl)cnc1Br + Cl,chlorination of the aromatic ring,-118.5
CN(C)c1cccnc1Br + ClCl → CN(CCl)c1cccnc1Br + Cl,chlorination of a saturated carbon,-140.3
CN(C)c1cccnc1Br + O[N+](=O)[O-] → CN(C)c1ccc([N+](=O)[O-])nc1Br + O,nitration of the aromatic ring with nitric acid,-118.8
CC(C)COC(=O)c1cccc(S)c1 + ClCl → CC(C)COC(=O)c1cc(S)ccc1Cl + Cl,chlorination of the aromatic ring,-100.6
CC(C)COC(=O)c1cccc(S)c1 + O → CC(C)CO + O=C(O)c1cccc(S)c1,hydrolysis of the C(=O)-O bond,21.6
CC(C)COC(=O)c1cccc(S)c1 + C → CCC + CCOC(=O)c1cccc(S)c1,exchange of groups with methane,18.7
CC(C)COC(=O)c1cccc(S)c1 + O[N+](=O)[O-] → CC(C)COC(=O)c1cc(S)cc([N+](=O)[O-])c1 + O,nitration of the aromatic ring with nitric acid,-122.0
CC#Cc1cccc(C=CCO)c1 + O → CC#Cc1cccc(CC(O)CO)c1,addition of water to the C=C bond,-47.0
CC#Cc1cccc(C=CCO)c1 + Br → CC#Cc1cccc(CC(Br)CO)c1,addition of hydrogen bromide to the C=C bond,-73.9
CC#Cc1cccc(C=CCO)c1 + ClCl → CC#Cc1cc(Cl)cc(C=CCO)c1 + Cl,chlorination of the aromatic ring,-121.9
CC#Cc1cccc(C=CCO)c1 + O[N+](=O)[O-] → CC#Cc1ccc([N+](=O)[O-])c(C=CCO)c1 + O,nitration of the aromatic ring with nitric acid,-113.2